# Geometry (calculated, isolated molecules, Å, at the energy minimum)

18
C5H10O3
H -1.4647 0.2932 -0.3970
H -2.1217 -0.1102 1.1936
C 1.2415 -1.5474 -2.0799
O 1.1926 0.1770 0.4146
O -0.3829 2.6045 0.2459
H 0.7497 -1.7951 -3.0139
H -0.9942 1.9574 2.1183
H 0.4246 2.0913 0.1485
H 1.9067 -2.3641 -1.7905
H 1.4000 -1.9150 0.4926
H 0.1186 -0.4820 2.1209
C -1.2975 0.3844 0.6744
C -0.0232 -0.3079 1.0592
O 0.2168 -1.3681 -1.1109
H -2.2510 2.2973 0.9298
H 1.8207 -0.6320 -2.1990
C -1.2645 1.8565 1.0605
C 0.7284 -1.1398 0.1327
SMILES: CO[C@H]1O[C@H]1CCO

24
C6H13NO3S
H -1.1585 -1.2081 3.5904
C -1.7162 2.2864 -2.3211
H 0.4992 -2.9536 0.7648
C 0.1551 -2.1847 0.0810
O 0.8122 2.5597 -1.8481
C 1.4039 -0.7523 1.7127
H -0.1191 0.5440 2.4846
H 0.4031 -2.4732 -0.9409
H -2.4322 1.5483 -2.6722
H 0.9455 -0.1682 3.7159
N 0.8133 -0.9365 0.4029
H 2.1646 0.0257 1.6423
O 0.0896 1.2719 -3.8518
C -0.1090 0.1751 -1.5286
S -0.0829 1.6211 -2.4705
O -0.4990 -1.4485 2.9387
C 0.6170 0.1375 -0.3870
C 0.4067 -0.3669 2.7849
H -0.9296 -2.1025 0.1750
H -1.7436 3.1687 -2.9568
H -0.6417 -0.6609 -1.9541
H 1.1229 1.0454 -0.0797
H -1.8994 2.5515 -1.2842
H 1.8981 -1.6799 2.0020
SMILES: CN(/C=C/S(C)(=O)=O)CCO

24
C6H13NO3S
C 1.5695 -1.9780 -0.8579
H -1.7677 1.8492 -0.9524
H -0.8132 -2.3651 1.5676
C -1.2333 1.1214 -0.3623
H -0.1572 -3.2362 -0.5198
C 0.0663 -2.2434 -0.9174
H 1.6560 -0.0543 -0.6000
O 1.8805 -0.6792 -1.3030
C -0.0374 3.4373 0.3917
S -0.2948 1.7762 0.9342
H 0.4920 3.4303 -0.5560
H 1.9351 -2.1433 0.1595
O -1.0004 1.8425 2.1833
H -1.4254 -0.3579 -1.8311
H -0.2666 -2.1927 -1.9543
H 0.4061 -1.0751 1.6779
C -1.1091 -0.1522 -0.8132
H 0.5652 3.9031 1.1680
H 2.0831 -2.6802 -1.5139
O 0.9920 1.1111 0.9262
H -1.3073 -0.6682 1.7315
C -0.5753 -1.3387 1.2871
H -0.9981 3.9389 0.3128
N -0.6599 -1.2456 -0.1584
SMILES: CN(/C=C\S(C)(=O)=O)CCO

23
C9H10N2O2
C 0.4280 0.4214 0.0694
H -0.9543 -0.1349 -1.2927
H -1.1566 2.3164 -3.7196
O -1.6732 -1.5387 -0.4132
C 0.0463 -0.6165 0.9477
H -1.5999 -2.1714 2.6156
H -0.4723 -3.2517 1.8428
H 1.7789 2.0704 -0.1702
O 0.7917 2.4055 -2.0359
N -0.2325 0.5609 -1.1438
C -0.0295 1.5130 -2.1134
C 2.0630 1.0455 1.7027
C -1.0453 -1.5865 0.6367
H -1.8209 0.7823 -3.1043
H 2.0712 -0.2000 3.4668
N 0.6378 -0.8137 2.1347
C 1.6212 -0.0050 2.5027
C 1.4678 1.2683 0.4763
C -0.9110 1.3357 -3.3244
H -2.1760 -3.2415 1.3016
H -0.3494 0.7934 -4.0842
H 2.8668 1.6834 2.0405
C -1.3516 -2.6363 1.6641
SMILES: CC(=O)Nc1cccnc1C(C)=O

31
C15H13NO2
C 1.6125 3.2084 1.2028
H -2.1632 -0.9824 0.0278
H -0.0030 -4.4318 1.3647
H 0.5135 -2.9878 -2.6354
H 2.4359 3.5930 0.6153
C -0.8625 -1.8759 -1.4204
H 1.9806 4.5146 2.8636
C 0.3537 -3.8223 -0.6636
H 2.0198 1.9912 -1.1536
C -0.2488 1.6912 1.4445
H 0.0987 3.6293 4.2023
H -1.7767 -1.3825 -3.3018
N 0.2855 0.8935 -1.2407
C -1.2085 -0.8911 -2.5140
C -1.4588 -1.7813 -0.1657
O 0.4059 -0.6794 -4.2783
C -0.4999 2.2084 2.7052
H -1.7957 -0.0747 -2.1025
H -1.6239 -2.6129 1.8040
H 1.0612 -4.6147 -0.8635
C -1.1546 -2.6987 0.8338
C 1.3561 3.7268 2.4676
H -0.8535 0.8907 1.0433
C -0.2446 -3.7209 0.5875
O 0.8027 0.5453 -2.5053
C 1.1018 1.6847 -0.6586
C 0.0281 -0.3538 -3.1897
C 0.0452 -2.9058 -1.6625
C 0.8091 2.1953 0.6804
H -1.3159 1.8143 3.2942
C 0.2991 3.2291 3.2187
SMILES: O=C(Cc1ccccc1)O/N=C/c1ccccc1

31
C15H13NO2
C -1.3465 2.1320 -0.2977
C 1.6927 -2.3168 2.9946
C -0.3693 -2.8936 -0.0523
O -2.1386 -1.4893 -3.1924
H -3.1270 0.8228 -1.6849
H -2.3324 1.0371 -3.2392
C -0.3442 2.8587 0.3386
H -0.5418 3.3222 1.2951
H 2.1195 2.4817 -1.9532
H 0.3381 1.2006 -3.0787
C -1.8820 -0.7711 -2.2753
N -1.1295 -2.5643 -1.0298
C 0.3866 -2.1388 0.9549
C 0.9068 2.9849 -0.2529
H 0.7826 -3.9762 1.9939
C -2.1777 0.7134 -2.2120
C -1.1118 1.5283 -1.5298
O -1.2871 -1.1622 -1.1076
H 2.4962 -0.4775 3.7576
C 0.9437 -2.9061 1.9868
C 0.1451 1.6663 -2.1203
H 1.5393 0.8952 1.9297
C 1.3714 -0.1723 1.9536
H 1.6870 3.5481 0.2395
H 0.2079 -0.1386 0.1635
C 1.1496 2.3861 -1.4862
H 2.1096 -2.9259 3.7836
H -2.3163 2.0274 0.1709
C 0.6123 -0.7558 0.9469
C 1.9089 -0.9432 2.9788
H -0.2932 -3.9732 0.0243
SMILES: O=C(Cc1ccccc1)O/N=C\c1ccccc1